**Conformers (calculated, isolated molecules, atoms numbered as in the SMILES, hydrogens last, from a machine-learned potential, ±0.1 kcal/mol)**

C1C[C@@H]2CCNC[C@]23CNC[C@@H]3C1:

conformer,shape,energy above the lowest (kcal/mol)
1,C4 on C3 equatorial; C7 on C8 equatorial; C9 on C8 axial; C11 on C12 equatorial; C2 on C3 equatorial; C9 on C8 axial; C12 on C8 equatorial,0.00
2,differs in other angles,5.56

C1C[C@@H]2CCNC[C@]23CNC[C@H]3C1:

conformer,shape,energy above the lowest (kcal/mol)
1,differs in other angles,0.00
2,differs in other angles,3.25
3,differs in other angles,3.65

C=Cc1cc(CN)nc(C#N)n1:

conformer,shape,energy above the lowest (kcal/mol)
1,C1-C2-C3-C4 179°; C4-C5-C6-N7 -15°; C5-C6-N7-H19 -78°,0.00
2,C1-C2-C3-C4 -180°; C4-C5-C6-N7 180°; C5-C6-N7-H19 56°,0.75
3,C1-C2-C3-C4 5°; C4-C5-C6-N7 13°; C5-C6-N7-H19 -163°,0.77
4,C1-C2-C3-C4 -6°; C4-C5-C6-N7 -136°; C5-C6-N7-H19 63°,1.43

N/C=C/C=C/C1CC1:

conformer,shape,energy above the lowest (kcal/mol)
1,H9-N1-C2-C3 19°; C2-C3-C4-C5 -179°; C4-C5-C6-C7 94°,0.00
2,H9-N1-C2-C3 18°; C2-C3-C4-C5 -180°; C4-C5-C6-C7 35°,0.74
3,H9-N1-C2-C3 145°; C2-C3-C4-C5 -34°; C4-C5-C6-C7 -19°,2.71
4,H9-N1-C2-C3 15°; C2-C3-C4-C5 -34°; C4-C5-C6-C7 98°,3.02
5,H9-N1-C2-C3 -155°; C2-C3-C4-C5 -34°; C4-C5-C6-C7 -90°,3.11

N/C=C\C=C/C1CC1:

conformer,shape,energy above the lowest (kcal/mol)
1,H9-N1-C2-C3 -148°; C2-C3-C4-C5 -49°; C4-C5-C6-C7 139°,0.00
2,H9-N1-C2-C3 154°; C2-C3-C4-C5 -177°; C4-C5-C6-C7 -66°,1.23
3,H9-N1-C2-C3 -154°; C2-C3-C4-C5 -178°; C4-C5-C6-C7 -140°,1.28

C[S@@](=O)CCOc1ccccc1:

conformer,shape,energy above the lowest (kcal/mol)
1,C1-S2-C4-C5 -66°; S2-C4-C5-O6 88°; C4-C5-O6-C7 -178°; C5-O6-C7-C8 1°,0.00
2,C1-S2-C4-C5 -171°; S2-C4-C5-O6 -70°; C4-C5-O6-C7 179°; C5-O6-C7-C8 -1°,0.13
3,C1-S2-C4-C5 -174°; S2-C4-C5-O6 -178°; C4-C5-O6-C7 179°; C5-O6-C7-C8 3°,0.75
4,C1-S2-C4-C5 83°; S2-C4-C5-O6 -75°; C4-C5-O6-C7 -179°; C5-O6-C7-C8 178°,0.84
5,C1-S2-C4-C5 -171°; S2-C4-C5-O6 -177°; C4-C5-O6-C7 77°; C5-O6-C7-C8 6°,1.65